Enthalpies of isomers of C13H9FN2O, computed (gas phase, 298.15 K, machine-learned potential, ±0.7 kcal/mol)

isomer: relative enthalpy (kcal/mol)
Fc1ccc(-c2cc(-c3ccco3)[nH]n2)cc1: 0.0
Fc1ccc(-c2cc(-c3ccco3)n[nH]2)cc1: 1.2